Conformers, computed (isolated molecules, atoms numbered as in the SMILES, hydrogens last, machine-learned potential, ±0.004 eV):

CC(C)(C)CC[C@@H](Cl)CCO:

conformer,shape,relative energy (eV)
1,C1-C2-C5-C6 60°; C2-C5-C6-C7 176°; C5-C6-C7-Cl8 64°; C6-C7-C9-C10 173°; C7-C9-C10-O11 -62°,0.000
2,C1-C2-C5-C6 179°; C2-C5-C6-C7 176°; C5-C6-C7-Cl8 -67°; C6-C7-C9-C10 169°; C7-C9-C10-O11 -62°,0.025
3,C1-C2-C5-C6 -59°; C2-C5-C6-C7 -173°; C5-C6-C7-Cl8 172°; C6-C7-C9-C10 176°; C7-C9-C10-O11 -62°,0.028
4,C1-C2-C5-C6 180°; C2-C5-C6-C7 176°; C5-C6-C7-Cl8 63°; C6-C7-C9-C10 170°; C7-C9-C10-O11 -61°,0.035
5,C1-C2-C5-C6 179°; C2-C5-C6-C7 176°; C5-C6-C7-Cl8 63°; C6-C7-C9-C10 178°; C7-C9-C10-O11 86°,0.035

CC(C)(C)CC[C@@H](Cl)c1ccco1:

conformer,shape,relative energy (eV)
1,C1-C2-C5-C6 179°; C2-C5-C6-C7 179°; C5-C6-C7-Cl8 176°; C6-C7-C9-C10 133°,0.000
2,C1-C2-C5-C6 -180°; C2-C5-C6-C7 179°; C5-C6-C7-Cl8 65°; C6-C7-C9-C10 133°,0.024
3,C1-C2-C5-C6 65°; C2-C5-C6-C7 -177°; C5-C6-C7-Cl8 68°; C6-C7-C9-C10 -113°,0.045
4,C1-C2-C5-C6 178°; C2-C5-C6-C7 -180°; C5-C6-C7-Cl8 175°; C6-C7-C9-C10 -67°,0.057
5,C1-C2-C5-C6 177°; C2-C5-C6-C7 174°; C5-C6-C7-Cl8 -64°; C6-C7-C9-C10 116°,0.082

CC(C)(C)CC[C@@H](Cl)c1ccncc1:

conformer,shape,relative energy (eV)
1,C1-C2-C5-C6 -61°; C2-C5-C6-C7 180°; C5-C6-C7-Cl8 176°; C6-C7-C9-C10 117°,0.000
2,C1-C2-C5-C6 -179°; C2-C5-C6-C7 -178°; C5-C6-C7-Cl8 66°; C6-C7-C9-C10 110°,0.013
3,C1-C2-C5-C6 -176°; C2-C5-C6-C7 -179°; C5-C6-C7-Cl8 66°; C6-C7-C9-C10 105°,0.013
4,C1-C2-C5-C6 60°; C2-C5-C6-C7 178°; C5-C6-C7-Cl8 -66°; C6-C7-C9-C10 79°,0.027
5,C1-C2-C5-C6 174°; C2-C5-C6-C7 -93°; C5-C6-C7-Cl8 178°; C6-C7-C9-C10 118°,0.078